Calculated vibrations of CC[C@]1(Cl)CN[C@H]2[C@H](S(N)(=O)=O)O[C@@H](NO)[C@@]21S(C)(=O)=O, C9H18ClN3O6S2 (gas phase, harmonic)

Vibrational wavenumbers, cm⁻¹: 53, 56, 67, 78, 90, 104, 115, 131, 140, 172, 174, 181, 209, 214, 224, 233, 242, 263, 269, 281, 301, 314, 329, 351, 357, 378, 393, 410, 450, 481, 492, 504, 520, 524, 540, 555, 582, 610, 622, 678, 723, 764, 784, 837, 847, 861, 883, 906, 915, 933, 953, 984, 986, 996, 1010, 1040, 1063, 1078, 1083, 1088, 1104, 1127, 1151, 1159, 1179, 1183, 1198, 1228, 1249, 1269, 1296, 1304, 1329, 1341, 1346, 1352, 1363, 1370, 1375, 1397, 1413, 1416, 1424, 1450, 1460, 1472, 1487, 1496, 1507, 1512, 1516, 1529, 1583, 3024, 3042, 3056, 3064, 3083, 3089, 3113, 3115, 3128, 3146, 3155, 3163, 3218, 3466, 3525, 3543, 3666, 3713
Zero-point energy: 803 kJ/mol
Entropy at 298.15 K (vibrations below 60 cm^-1 counted as 60): 636.5 J/(mol K)
Rotational constants (GHz): 0.359, 0.210, 0.190